Relaxed molecules: computed positions (Å); atoms in the order of the SMILES, hydrogens last

atom x y z
N1 0.366 1.451 -2.898
C2 0.238 0.799 -1.953
C3 0.077 0.045 -0.749
C4 -0.024 0.547 0.574
C5 -0.161 -0.588 1.299
Br6 -0.358 -0.877 3.108
O7 -0.145 -1.673 0.512
N8 0.008 -1.267 -0.803
H9 -0.001 1.564 0.914

SMILES: N#Cc1cc(Br)on1


atom x y z
C1 -2.705 -0.776 -0.256
N2 -1.820 -0.258 -1.285
C3 -0.663 0.186 -0.982
C4 0.200 0.640 -2.137
S5 0.918 -0.696 -3.082
C6 -0.442 -1.414 -3.940
O7 1.792 -0.094 -4.046
O8 1.435 -1.672 -2.164
C9 -0.091 0.340 0.384
C10 -0.764 1.091 1.347
C11 -0.217 1.272 2.612
C12 1.009 0.702 2.949
C13 1.617 0.912 4.306
C14 1.675 -0.051 1.982
C15 1.146 -0.223 0.710
H16 -3.147 -1.697 -0.630
H17 -2.217 -0.970 0.700
H18 -3.520 -0.069 -0.102
H19 -0.378 1.238 -2.839
H20 1.068 1.213 -1.810
H21 -0.847 -0.681 -4.632
H22 -1.192 -1.726 -3.220
H23 -0.027 -2.263 -4.479
H24 -1.717 1.544 1.103
H25 -0.750 1.863 3.345
H26 0.864 1.207 5.035
H27 2.101 0.004 4.662
H28 2.372 1.697 4.271
H29 2.625 -0.510 2.225
H30 1.674 -0.813 -0.027

SMILES: C/N=C(/CS(C)(=O)=O)c1ccc(C)cc1


atom x y z
C1 1.682 -2.852 1.853
C2 1.703 -1.457 1.290
O3 2.733 -0.817 1.214
C4 0.379 -0.887 0.833
C5 0.506 0.474 0.167
O6 1.039 1.433 1.065
C7 -0.833 0.983 -0.299
C8 -1.537 0.232 -1.452
C9 -1.978 1.601 -2.015
C10 -0.865 2.258 -1.168
H11 1.017 -2.889 2.716
H12 1.284 -3.546 1.112
H13 2.683 -3.153 2.143
H14 -0.094 -1.606 0.158
H15 -0.273 -0.808 1.708
H16 1.165 0.377 -0.706
H17 1.928 1.130 1.276
H18 -1.498 1.091 0.561
H19 -2.309 -0.492 -1.200
H20 -0.803 -0.245 -2.106
H21 -2.967 1.876 -1.651
H22 -1.946 1.739 -3.093
H23 0.063 2.359 -1.733
H24 -1.083 3.200 -0.674

SMILES: CC(=O)C[C@H](O)C1CCC1


atom x y z
C1 1.604 -1.020 2.305
C2 1.375 -0.935 0.994
C3 0.847 0.300 0.326
N4 -0.340 0.024 -0.446
C5 -1.499 -0.306 0.190
C6 -2.761 -0.320 -0.275
C7 -3.205 0.070 -1.630
F8 -4.116 1.057 -1.596
F9 -3.791 -0.948 -2.283
F10 -2.200 0.500 -2.413
C11 1.866 0.928 -0.635
N12 3.128 1.000 -0.157
O13 1.531 1.369 -1.716
H14 1.402 -0.184 2.962
H15 1.988 -1.924 2.752
H16 1.554 -1.782 0.343
H17 0.664 1.061 1.096
H18 -0.371 0.500 -1.335
H19 -1.353 -0.638 1.211
H20 -3.550 -0.659 0.376
H21 3.835 1.399 -0.746
H22 3.391 0.507 0.676

SMILES: C=C[C@H](N/C=C\C(F)(F)F)C(N)=O


atom x y z
O1 0.885 1.676 -0.712
C2 0.755 1.543 0.477
C3 0.049 2.521 1.379
C4 -1.449 2.482 1.207
C5 -2.114 2.099 -0.034
O6 -2.038 1.189 1.079
O7 1.232 0.492 1.166
C8 1.917 -0.490 0.383
C9 0.989 -1.438 -0.325
C10 1.515 -2.328 -1.257
C11 0.664 -3.226 -1.884
N12 -0.651 -3.291 -1.651
C13 -1.140 -2.428 -0.759
C14 -0.373 -1.492 -0.070
H15 0.297 2.305 2.416
H16 0.406 3.521 1.130
H17 -1.984 3.142 1.881
H18 -3.107 2.480 -0.233
H19 -1.517 1.818 -0.891
H20 2.560 0.009 -0.340
H21 2.531 -1.031 1.100
H22 2.569 -2.323 -1.501
H23 1.053 -3.926 -2.611
H24 -2.206 -2.484 -0.580
H25 -0.844 -0.818 0.630

SMILES: O=C(C[C@H]1CO1)OCc1ccncc1


atom x y z
N1 -2.130 3.759 -2.187
C2 -1.586 2.834 -1.752
C3 -0.910 1.687 -1.217
C4 -1.582 0.467 -1.120
C5 -0.921 -0.639 -0.609
C6 0.404 -0.536 -0.187
C7 1.110 -1.743 0.357
O8 0.401 -2.340 1.461
N9 0.495 -1.584 2.648
O10 -0.190 -2.019 3.527
O11 1.231 -0.630 2.641
C12 1.063 0.686 -0.277
C13 0.415 1.798 -0.795
H14 -2.608 0.393 -1.449
H15 -1.438 -1.586 -0.529
H16 2.130 -1.515 0.651
H17 1.114 -2.558 -0.365
H18 2.083 0.771 0.070
H19 0.921 2.750 -0.866

SMILES: N#Cc1ccc(CO[N+](=O)[O-])cc1


atom x y z
C1 -3.064 -0.315 1.205
C2 -1.591 -0.021 1.193
O3 -0.797 -0.629 1.875
C4 -1.147 1.097 0.252
C5 0.340 1.175 0.090
C6 1.103 1.934 0.970
C7 2.483 1.949 0.847
C8 3.060 1.191 -0.163
N9 2.351 0.456 -1.022
C10 1.019 0.451 -0.900
C11 0.271 -0.406 -1.889
C12 -0.349 -1.634 -1.240
C13 0.582 -2.553 -0.504
O14 -1.546 -1.829 -1.295
H15 -3.313 -0.811 0.265
H16 -3.644 0.606 1.261
H17 -3.306 -0.968 2.036
H18 -1.532 2.029 0.674
H19 -1.663 0.956 -0.699
H20 0.614 2.504 1.750
H21 3.102 2.526 1.518
H22 4.133 1.170 -0.293
H23 0.992 -0.738 -2.636
H24 -0.527 0.146 -2.381
H25 0.791 -2.109 0.471
H26 1.530 -2.659 -1.031
H27 0.106 -3.518 -0.356

SMILES: CC(=O)Cc1cccnc1CC(C)=O


atom x y z
C1 -0.913 2.591 0.655
C2 -0.542 1.275 0.038
O3 -1.301 0.337 -0.072
N4 0.769 1.190 -0.399
C5 1.354 0.035 -0.883
O6 2.500 0.001 -1.255
C7 0.488 -1.226 -0.944
O8 0.137 -1.702 -1.991
C9 0.279 -1.907 0.406
N10 -0.455 -3.025 0.325
O11 0.780 -1.431 1.406
H12 -0.622 3.419 0.010
H13 -1.984 2.610 0.824
H14 -0.393 2.701 1.606
H15 1.387 1.983 -0.315
H16 -0.818 -3.308 -0.567
H17 -0.666 -3.543 1.157

SMILES: CC(=O)NC(=O)C(=O)C(N)=O